Calculated positions (Å), relaxed molecules. Atoms in no particular order

atom x y z
H1 -2.017 0.533 1.859
C2 -1.971 -1.955 0.694
H3 0.508 -0.406 -3.096
C4 -0.863 -0.904 0.713
H5 -1.943 -2.554 1.605
C6 1.293 -0.442 -2.342
N7 -0.066 2.086 -0.231
H8 1.239 -1.376 -1.790
C9 0.491 -1.600 0.826
H10 -0.277 0.760 1.989
H11 0.623 -2.343 0.038
H12 2.261 -0.364 -2.825
H13 -2.954 -1.484 0.631
C14 -1.062 0.010 1.919
O15 1.217 0.683 -1.472
H16 -1.861 -2.629 -0.158
C17 2.187 2.647 0.443
H18 0.697 4.009 -0.065
H19 1.316 -0.888 0.781
C20 0.080 0.949 -0.784
C21 -0.978 -0.102 -0.606
H22 -0.978 -0.800 -1.442
H23 -1.054 -0.586 2.833
N24 3.075 2.334 1.113
C25 1.036 3.028 -0.388
H26 -1.937 0.416 -0.608
H27 1.379 3.099 -1.422
H28 0.558 -2.123 1.781

Bonds of each atom but hydrogen, with their lengths:
C2: C4 1.527, H5 1.091, H13 1.092, H16 1.092
C4: C2 1.527, C9 1.527, C14 1.526, C21 1.548
C6: H3 1.089, H8 1.086, H12 1.085, O15 1.424
N7: C20 1.273, C25 1.458
C9: C4 1.527, H11 1.091, H19 1.091, H28 1.091
C14: H1 1.090, C4 1.526, H10 1.088, H23 1.091
O15: C6 1.424, C20 1.355
C17: N24 1.156, C25 1.470
C20: N7 1.273, O15 1.355, C21 1.502
C21: C4 1.548, C20 1.502, H22 1.089, H26 1.090
N24: C17 1.156
C25: N7 1.458, C17 1.470, H18 1.087, H27 1.092

Double bond: N7=C20
Triple bond: C17#N24

SMILES: CO/C(CC(C)(C)C)=N\CC#N

Atoms in the order of the SMILES: C6, O15, C20, C21, C4, C9, C2, C14, N7, C25, C17, N24


atom x y z
H1 3.426 2.686 -0.463
C2 -0.451 -0.703 2.760
C3 -2.381 -2.222 3.328
H4 -0.432 0.090 -3.430
C5 2.608 2.108 -0.872
H6 -2.802 -3.123 2.886
C7 2.363 2.083 -2.239
C8 1.287 1.309 -2.634
H9 1.154 0.604 2.188
C10 -1.055 -0.814 0.059
C11 0.905 1.195 -4.088
C12 -1.820 -1.522 0.975
C13 -1.533 -1.477 2.339
H14 2.954 2.622 -2.960
C15 0.848 0.712 -0.477
C16 0.024 -0.040 0.489
N17 0.531 0.627 -1.776
H18 -1.290 -0.863 -0.993
H19 -3.212 -1.601 3.668
O20 -0.152 0.413 -4.304
H21 -0.208 -0.661 3.814
O22 1.502 1.761 -4.961
H23 -2.650 -2.120 0.625
N24 1.868 1.436 0.006
C25 0.319 0.009 1.853
H26 -1.802 -2.507 4.206

Bonds of each atom but hydrogen, with their lengths:
C2: C13 1.395, H21 1.082, C25 1.387
C3: H6 1.088, C13 1.501, H19 1.092, H26 1.090
C5: H1 1.082, C7 1.389, N24 1.330
C7: C5 1.389, C8 1.383, H14 1.077
C8: C7 1.383, C11 1.508, N17 1.331
C10: C12 1.388, C16 1.396, H18 1.079
C11: C8 1.508, O20 1.332, O22 1.200
C12: C10 1.388, C13 1.395, H23 1.081
C13: C2 1.395, C3 1.501, C12 1.395
C15: C16 1.476, N17 1.340, N24 1.341
C16: C10 1.396, C15 1.476, C25 1.396
N17: C8 1.331, C15 1.340
O20: H4 0.973, C11 1.332
O22: C11 1.200
N24: C5 1.330, C15 1.341
C25: C2 1.387, H9 1.079, C16 1.396

Double bond: C11=O22
Aromatic bonds: C2:C13, C2:C25, C5:C7, C5:N24, C7:C8, C8:N17, C10:C12, C10:C16, C12:C13, C15:N17, C15:N24, C16:C25

SMILES: Cc1ccc(-c2nccc(C(=O)O)n2)cc1

Atoms in the order of the SMILES: C3, C13, C12, C10, C16, C15, N24, C5, C7, C8, C11, O22, O20, N17, C25, C2


atom x y z
H1 3.267 -1.710 1.382
C2 2.611 -2.463 0.967
Si3 -1.925 3.626 -0.144
H4 0.060 -2.854 -0.920
C5 0.402 -3.181 0.062
H6 -0.725 4.208 0.477
H7 -0.034 -0.852 1.619
H8 -2.715 4.738 -0.722
H9 1.553 -0.140 1.305
H10 -1.842 2.833 -2.588
O11 0.297 -0.289 -0.337
H12 -0.483 -3.290 0.692
O13 -0.474 1.489 0.806
C14 1.348 -2.179 0.648
C15 0.796 -0.816 0.912
C16 -0.328 0.889 -0.236
C17 -0.819 1.374 -1.540
H18 -0.602 0.763 -2.406
H19 3.016 -3.456 0.827
H20 -2.776 2.940 0.840
H21 0.877 -4.154 -0.041
C22 -1.504 2.524 -1.605

Bonds of each atom but hydrogen, with their lengths:
C2: H1 1.081, C14 1.333, H19 1.082
Si3: H6 1.471, H8 1.481, H20 1.471, C22 1.878
C5: H4 1.090, H12 1.092, C14 1.497, H21 1.088
O11: C15 1.445, C16 1.337
O13: C16 1.211
C14: C2 1.333, C5 1.497, C15 1.494
C15: H7 1.091, H9 1.088, O11 1.445, C14 1.494
C16: O11 1.337, O13 1.211, C17 1.475
C17: C16 1.475, H18 1.082, C22 1.340
C22: Si3 1.878, H10 1.084, C17 1.340

Double bonds: C2=C14, O13=C16, C17=C22

SMILES: C=C(C)COC(=O)/C=C\[SiH3]

Atoms in the order of the SMILES: C2, C14, C5, C15, O11, C16, O13, C17, C22, Si3